Computed isomers (isolated molecules, 298.15 K):

**C16H25NOS (±0.013 eV)**

{"isomer": "O=C(N[C@@H]1CC[C@@H]2CCS[C@H]21)[C@]12CCC[C@@H]1CCC2", "relative_enthalpy_ev": 0.551}
{"isomer": "O=C(N[C@@H]1CC[C@@H]2CCS[C@@H]21)[C@]12CCC[C@@H]1CCC2", "relative_enthalpy_ev": 0.134}
{"isomer": "O=C(N[C@@H]1CC[C@H]2CCS[C@@H]21)[C@]12CCC[C@H]1CCC2", "relative_enthalpy_ev": 0.000}
{"isomer": "O=C(N[C@@H]1CC[C@H]2CCS[C@@H]21)[C@]12CCC[C@@H]1CCC2", "relative_enthalpy_ev": 0.465}

**C12H20S (±0.02 eV)**

{"isomer": "C=C[C@@H](S/C=C/C(C)(C)C)C1CC1", "relative_enthalpy_ev": 2.640}
{"isomer": "CC(C)(C)c1cscc1C(C)(C)C", "relative_enthalpy_ev": 0.993}
{"isomer": "CC(C)(C)c1ccc(C(C)(C)C)s1", "relative_enthalpy_ev": 0.380}
{"isomer": "C1CC[C@@]23SCC[C@@H]2CCC[C@@H]3C1", "relative_enthalpy_ev": 0.000}
{"isomer": "C1C[C@@H]2CC[C@@H]3CCSCC[C@@]23C1", "relative_enthalpy_ev": 0.460}

**C6H9N (±0.007 eV)**

{"isomer": "C#C[C@@H]1CC[C@@H]1N", "relative_enthalpy_ev": 0.003}
{"isomer": "C#C[C@@H]1CC[C@H]1N", "relative_enthalpy_ev": 0.000}